**Computed enthalpies of homolysis (gas phase, 298.15 K, machine-learned potential, ±0.5 kcal/mol)**

Oc1cnc(C2CC2)cn1

bond	radicals formed	enthalpy of homolysis (kcal/mol)
C-O	hydroxyl radical, [OH] + [c]1cnc(C2CC2)cn1	113.9
C-C	Oc1cn[c]cn1 + [CH]1CC1	112.6
C-H	Oc1cnc(C2[CH]C2)cn1 + hydrogen atom, [H]	108.9
C-H	Oc1cnc(C2CC2)[c]n1 + hydrogen atom, [H]	108.4
C-H	Oc1[c]nc(C2CC2)cn1 + hydrogen atom, [H]	107.7
C-H	Oc1cnc([C]2CC2)cn1 + hydrogen atom, [H]	100.7
O-H	[O]c1cnc(C2CC2)cn1 + hydrogen atom, [H]	92.2

Oc1cnc(Cl)cn1

bond	radicals formed	enthalpy of homolysis (kcal/mol)
C-O	hydroxyl radical, [OH] + Clc1cn[c]cn1	114.7
C-H	Oc1cnc(Cl)[c]n1 + hydrogen atom, [H]	109.9
C-H	Oc1[c]nc(Cl)cn1 + hydrogen atom, [H]	109.0
O-H	[O]c1cnc(Cl)cn1 + hydrogen atom, [H]	94.5
C-Cl	Oc1cn[c]cn1 + chlorine atom, [Cl]	93.3

Oc1cnccn1

bond	radicals formed	enthalpy of homolysis (kcal/mol)
C-O	hydroxyl radical, [OH] + [c]1cnccn1	114.2
C-H	Oc1cn[c]cn1 + hydrogen atom, [H]	109.7
C-H	Oc1cnc[c]n1 + hydrogen atom, [H]	108.7
C-H	Oc1[c]nccn1 + hydrogen atom, [H]	107.9
O-H	[O]c1cnccn1 + hydrogen atom, [H]	96.3

Sc1cnc(Br)cn1

bond	radicals formed	enthalpy of homolysis (kcal/mol)
C-H	Sc1cnc(Br)[c]n1 + hydrogen atom, [H]	109.2
C-H	Sc1[c]nc(Br)cn1 + hydrogen atom, [H]	108.2
C-S	sulfanyl radical, [SH] + Brc1cn[c]cn1	85.3
S-H	[S]c1cnc(Br)cn1 + hydrogen atom, [H]	85.3
C-Br	Sc1cn[c]cn1 + bromine atom, [Br]	77.7

Sc1cnc(C2CC2)cn1

bond	radicals formed	enthalpy of homolysis (kcal/mol)
C-C	Sc1cn[c]cn1 + [CH]1CC1	112.3
C-H	Sc1cnc(C2[CH]C2)cn1 + hydrogen atom, [H]	109.0
C-H	Sc1cnc(C2CC2)[c]n1 + hydrogen atom, [H]	107.6
C-H	Sc1[c]nc(C2CC2)cn1 + hydrogen atom, [H]	106.9
C-H	Sc1cnc([C]2CC2)cn1 + hydrogen atom, [H]	99.9
C-S	sulfanyl radical, [SH] + [c]1cnc(C2CC2)cn1	84.9
S-H	[S]c1cnc(C2CC2)cn1 + hydrogen atom, [H]	83.9

Sc1cnccn1

bond	radicals formed	enthalpy of homolysis (kcal/mol)
C-H	Sc1cn[c]cn1 + hydrogen atom, [H]	108.8
C-H	Sc1cnc[c]n1 + hydrogen atom, [H]	108.0
C-H	Sc1[c]nccn1 + hydrogen atom, [H]	107.2
S-H	[S]c1cnccn1 + hydrogen atom, [H]	85.9
C-S	sulfanyl radical, [SH] + [c]1cnccn1	84.6

c1ccc(-c2cnc(C3CC3)cn2)cc1

bond	radicals formed	enthalpy of homolysis (kcal/mol)
C-C	phenyl radical, [c]1ccccc1 + [c]1cnc(C2CC2)cn1	114.9
C-H	[c]1ccc(-c2cnc(C3CC3)cn2)cc1 + hydrogen atom, [H]	112.9
C-H	[c]1cccc(-c2cnc(C3CC3)cn2)c1 + hydrogen atom, [H]	112.6
C-C	[c]1cnc(-c2ccccc2)cn1 + [CH]1CC1	111.9
C-H	[c]1ccccc1-c1cnc(C2CC2)cn1 + hydrogen atom, [H]	111.4
C-H	[CH]1CC1c1cnc(-c2ccccc2)cn1 + hydrogen atom, [H]	109.0
C-H	[c]1nc(-c2ccccc2)cnc1C1CC1 + hydrogen atom, [H]	106.6
C-H	[c]1nc(C2CC2)cnc1-c1ccccc1 + hydrogen atom, [H]	105.2
C-H	c1ccc(-c2cnc([C]3CC3)cn2)cc1 + hydrogen atom, [H]	99.8

c1ccc(Cc2cnccn2)cc1

bond	radicals formed	enthalpy of homolysis (kcal/mol)
C-H	[c]1ccc(Cc2cnccn2)cc1 + hydrogen atom, [H]	112.9
C-H	[c]1ccccc1Cc1cnccn1 + hydrogen atom, [H]	112.6
C-H	[c]1cccc(Cc2cnccn2)c1 + hydrogen atom, [H]	112.5
C-H	[c]1cnc(Cc2ccccc2)cn1 + hydrogen atom, [H]	107.8
C-H	[c]1cncc(Cc2ccccc2)n1 + hydrogen atom, [H]	107.3
C-H	[c]1nccnc1Cc1ccccc1 + hydrogen atom, [H]	106.9
C-C	phenyl radical, [c]1ccccc1 + [CH2]c1cnccn1	91.5
C-C	benzyl radical, [CH2]c1ccccc1 + [c]1cnccn1	87.5
C-H	[CH](c1ccccc1)c1cnccn1 + hydrogen atom, [H]	81.4